## Conformers of CC(C)Oc1cn(C(F)F)nn1, computed (gas phase, atoms numbered as in the SMILES, hydrogens last, from a machine-learned potential, ±0.004 eV)

conformer: shape, relative energy (eV)
- 1: C1-C2-O4-C5 161°; C2-O4-C5-C6 178°; C6-N7-C8-F9 58°, 0.000
- 2: C1-C2-O4-C5 160°; C2-O4-C5-C6 -2°; C6-N7-C8-F9 59°, 0.082
- 3: C1-C2-O4-C5 65°; C2-O4-C5-C6 179°; C6-N7-C8-F9 -58°, 0.104